Isomers, computed (gas phase, 298.15 K)

**C6H5NO2 (±1.7 kJ/mol)**

{"isomer": "C=C(C)C(=O)C(=O)C#N", "enthalpy_above_the_lowest_of_these_kj_per_mol": 0.0}
{"isomer": "N#CC(=O)C(=O)C1CC1", "enthalpy_above_the_lowest_of_these_kj_per_mol": 23.6}
{"isomer": "C#Cc1coc(CO)n1", "enthalpy_above_the_lowest_of_these_kj_per_mol": 69.6}

**C11H13N (±0.9 kJ/mol)**

{"isomer": "C#C[C@@H](C=C)C[C@@H](C=C)CC#N", "enthalpy_above_the_lowest_of_these_kj_per_mol": 0.0}
{"isomer": "C#C[C@@H](C=C)C[C@H](C=C)CC#N", "enthalpy_above_the_lowest_of_these_kj_per_mol": 1.6}

**C9H13ClO2S (±2 kJ/mol)**

{"isomer": "COC(CCCl)(OC)c1cccs1", "enthalpy_above_the_lowest_of_these_kj_per_mol": 0.0}
{"isomer": "C=C[C@@]1(CCO)SC[C@H](C=O)[C@H]1Cl", "enthalpy_above_the_lowest_of_these_kj_per_mol": 10.4}
{"isomer": "C#C[C@@H]1C[C@@H](S(C)(=O)=O)CC[C@@H]1Cl", "enthalpy_above_the_lowest_of_these_kj_per_mol": 67.0}

**C7H13N (±0.8 kJ/mol)**

{"isomer": "C=C/C=N/C(C)(C)C", "enthalpy_above_the_lowest_of_these_kj_per_mol": 0.0}
{"isomer": "C=C/C=N\\C(C)(C)C", "enthalpy_above_the_lowest_of_these_kj_per_mol": 22.6}

**C3H4N2O (±0.7 kJ/mol)**

{"isomer": "N#C[C@@H]1N[C@H]1O", "enthalpy_above_the_lowest_of_these_kj_per_mol": 0.0}
{"isomer": "N#C[C@@H]1N[C@@H]1O", "enthalpy_above_the_lowest_of_these_kj_per_mol": 2.0}

**C13H16BF3O3 (±1.3 kJ/mol)**

{"isomer": "C[C@@H](c1cccc(B(O)O)c1)[C@@H]1OCC[C@H]1C(F)(F)F", "enthalpy_above_the_lowest_of_these_kj_per_mol": 0.0}
{"isomer": "C[C@@H](c1cccc(B(O)O)c1)[C@H]1OCC[C@@H]1C(F)(F)F", "enthalpy_above_the_lowest_of_these_kj_per_mol": 9.7}
{"isomer": "C[C@@H](c1cccc(B(O)O)c1)[C@@H]1OCC[C@@H]1C(F)(F)F", "enthalpy_above_the_lowest_of_these_kj_per_mol": 22.1}
{"isomer": "C[C@@H](c1cccc(B(O)O)c1)[C@H]1OCC[C@H]1C(F)(F)F", "enthalpy_above_the_lowest_of_these_kj_per_mol": 27.8}

**C10H10N6O5 (±4 kJ/mol)**

{"isomer": "COC(=O)c1nnc(Oc2cnncn2)c(NO)c1OC", "enthalpy_above_the_lowest_of_these_kj_per_mol": 0.0}
{"isomer": "CO[C@@H](C(=O)NC(C)=O)c1nonc1/C=N/c1cnon1", "enthalpy_above_the_lowest_of_these_kj_per_mol": 12.5}

**C12H22N2O2S (±1.1 kJ/mol)**

{"isomer": "C1CS[C@@]2(CO[C@@H]3CCOC3)CNCN[C@H]2C1", "enthalpy_above_the_lowest_of_these_kj_per_mol": 0.0}
{"isomer": "C1CS[C@@]2(CO[C@@H]3CCOC3)CNCN[C@@H]2C1", "enthalpy_above_the_lowest_of_these_kj_per_mol": 5.6}
{"isomer": "C1CS[C@@]2(CO[C@H]3CCOC3)CNCN[C@@H]2C1", "enthalpy_above_the_lowest_of_these_kj_per_mol": 17.1}
{"isomer": "C1CS[C@@]2(CO[C@H]3CCOC3)CNCN[C@H]2C1", "enthalpy_above_the_lowest_of_these_kj_per_mol": 25.4}